# Conformers of O[C@H](ONc1cnon1)[C@@H]1CCS[C@H]2CCCC[C@@H]12, computed (isolated molecules, atoms numbered as in the SMILES, hydrogens last, ±0.1 kcal/mol)

conformer	shape	relative energy (kcal/mol)
1	H20-O1-C2-O3 -75°; O1-C2-O3-N4 60°; C2-O3-N4-C5 -124°; O3-N4-C5-C6 49°; O1-C2-C10-C11 -173°; C2 on C10 axial; C15 on C14 equatorial; C18 on C19 axial; S13 on C14 axial; C10 on C19 equatorial	0.00
2	H20-O1-C2-O3 -77°; O1-C2-O3-N4 66°; C2-O3-N4-C5 -126°; O3-N4-C5-C6 51°; O1-C2-C10-C11 -160°; C2 on C10 equatorial; C15 on C14 axial; C18 on C19 equatorial; S13 on C14 equatorial; C10 on C19 axial	0.60
3	H20-O1-C2-O3 -77°; O1-C2-O3-N4 61°; C2-O3-N4-C5 -122°; O3-N4-C5-C6 49°; O1-C2-C10-C11 52°	1.75
4	H20-O1-C2-O3 67°; O1-C2-O3-N4 68°; C2-O3-N4-C5 165°; O3-N4-C5-C6 -48°; O1-C2-C10-C11 -27°; C2 on C10 equatorial; C15 on C14 axial; C18 on C19 equatorial; S13 on C14 equatorial; C10 on C19 axial	2.20
5	H20-O1-C2-O3 76°; O1-C2-O3-N4 159°; C2-O3-N4-C5 -117°; O3-N4-C5-C6 36°; O1-C2-C10-C11 62°; C2 on C10 equatorial; C15 on C14 axial; C18 on C19 equatorial; S13 on C14 equatorial; C10 on C19 axial	3.23